Computed bond lengths and angles (isolated molecules, atoms numbered as in the SMILES, hydrogens last):

**COC(=O)n1cccc1[C@H](C)SC**

bond	length (Å)
C1-O2	1.433
O2-C3	1.337
C3=O4	1.201
C3-N5	1.392
N5:C6	1.391
C6:C7	1.359
C7:C8	1.430
C8:C9	1.367
C9-C10	1.491
C10-C11	1.521
C10-S12	1.831
S12-C13	1.800
C9:N5	1.398

angle	value (degrees)
C1-O2-C3	113.7
O2-C3-O4	124.7
O2-C3-N5	110.3
O4-C3-N5	125.0
C3-N5-C6	124.7
C3-N5-C9	126.0
C6-N5-C9	109.1
N5-C6-C7	108.1
C6-C7-C8	107.5
C7-C8-C9	108.5
C8-C9-C10	129.0
C8-C9-N5	106.8
C10-C9-N5	123.9
C9-C10-C11	112.0

**C[C@]1(/C=N\O)CC[C@@H]1S**

bond	length (Å)
C1-C2	1.523
C2-C3	1.494
C3=N4	1.276
N4-O5	1.407
C2-C6	1.555
C6-C7	1.545
C7-C8	1.537
C8-S9	1.798
C8-C2	1.558

angle	value (degrees)
C1-C2-C3	110.7
C1-C2-C6	111.8
C1-C2-C8	113.8
C3-C2-C6	118.2
C3-C2-C8	113.8
C6-C2-C8	86.7
C2-C3-N4	127.7
C3-N4-O5	111.1
C2-C6-C7	89.1
C6-C7-C8	87.8
C7-C8-S9	121.8
C7-C8-C2	89.2
S9-C8-C2	122.2

**O=C(C[C@H]1[C@H](CO)[C@H](NO)OC[C@@H]1F)c1nccnc1[N+](=O)[O-]**

bond	length (Å)
O1=C2	1.213
C2-C3	1.502
C3-C4	1.533
C4-C5	1.537
C5-C6	1.525
C6-O7	1.422
C5-C8	1.531
C8-N9	1.445
N9-O10	1.432
C8-O11	1.418
O11-C12	1.414
C12-C13	1.516
C13-F14	1.395
C2-C15	1.503
C15:N16	1.330
N16:C17	1.333
C17:C18	1.389
C18:N19	1.335
N19:C20	1.313
C20-N21	1.477
N21=O22	1.226
N21-O23	1.210
C13-C4	1.518
C20:C15	1.396

angle	value (degrees)
O1-C2-C3	124.2
O1-C2-C15	118.4
C3-C2-C15	117.4
C2-C3-C4	113.9
C3-C4-C5	114.7
C3-C4-C13	113.1
C5-C4-C13	108.1
C4-C5-C6	113.5
C4-C5-C8	110.3
C6-C5-C8	111.6
C5-C6-O7	112.2
C5-C8-N9	109.7
C5-C8-O11	110.9
N9-C8-O11	115.2